# Conformers (calculated, isolated molecules, atoms numbered as in the SMILES, hydrogens last, ±0.4 kJ/mol)

## FC(F)(F)C=C=CC1CCC1

conformer: shape | relative energy (kJ/mol)
1: F1-C2-C5-C6 121°; C6-C7-C8-C9 4° | 0.0
2: F1-C2-C5-C6 121°; C6-C7-C8-C9 -127° | 0.0
3: F1-C2-C5-C6 123°; C6-C7-C8-C9 106° | 1.2
4: F1-C2-C5-C6 120°; C6-C7-C8-C9 104° | 1.2
5: F1-C2-C5-C6 -1°; C6-C7-C8-C9 -132° | 4.6

## C[C@@H](CCc1cc[nH]n1)c1nc(COC(N)=O)cnc1C(N)=O

1: C1-C2-C3-C4 167°; C2-C3-C4-C5 44°; C3-C4-C5-C6 65°; C1-C2-C10-N11 97°; N11-C12-C13-O14 169°; hydrogen bond N8-H···O17 1.97 Å | 0.0
2: C1-C2-C3-C4 76°; C2-C3-C4-C5 80°; C3-C4-C5-C6 -134°; C1-C2-C10-N11 -18°; N11-C12-C13-O14 -82° | 4.9
3: C1-C2-C3-C4 -178°; C2-C3-C4-C5 178°; C3-C4-C5-C6 -74°; C1-C2-C10-N11 -56°; N11-C12-C13-O14 82° | 13.0
4: C1-C2-C3-C4 45°; C2-C3-C4-C5 169°; C3-C4-C5-C6 -28°; C1-C2-C10-N11 -111°; N11-C12-C13-O14 13° | 15.5
5: C1-C2-C3-C4 -72°; C2-C3-C4-C5 73°; C3-C4-C5-C6 57°; C1-C2-C10-N11 -35°; N11-C12-C13-O14 79° | 18.8